## Computed tautomeric equilibria (isolated molecules, 298.15 K, ±1.9 kJ/mol)

| tautomer A | tautomer B | ΔH (A to B) (kJ/mol) | ΔG (A to B) (kJ/mol) |
| --- | --- | --- | --- |
| C#Cc1cccc(N=C(O)CBr)c1 | C#Cc1cccc(NC(=O)CBr)c1 | -53.3 | -54.3 |
| C#Cc1cccc(NC(O)=CBr)c1 | C#Cc1cccc(NC(=O)CBr)c1 | -95.8 | -96.9 |
| N#CCOC(O)C(O)=CO | N#CCOC(=O)C(O)CO | -86.5 | -86.0 |
| N#CCOC(O)=C(O)CO | N#CCOC(=O)C(O)CO | -93.2 | -95.1 |
| N#CCOC(O)C(O)C=O | N#CCOC(=O)C(O)CO | -62.3 | -61.9 |
| N#CCOC(O)C(=O)CO | N#CCOC(=O)C(O)CO | -54.4 | -52.6 |